## Isomers, computed (isolated molecules, 298.15 K)

### C10H13FOS (±0.02 eV)

| isomer | enthalpy above the lowest of these (eV) |
| --- | --- |
| COCCSCc1ccc(F)cc1 | 0.491 |
| CS[C@H](CO)Cc1ccc(F)cc1 | 0.000 |
| COc1ccc(CSCCF)cc1 | 0.416 |
| COc1ccc([C@H](F)CSC)cc1 | 0.335 |
| OCCCSCc1ccc(F)cc1 | 0.055 |
| CSc1coc2c1[C@](F)(C(C)C)C2 | 2.093 |

### C7H12ClNO2 (±0.009 eV)

| isomer | enthalpy above the lowest of these (eV) |
| --- | --- |
| CC(=O)N[C@H]1CCC[C@@H](Cl)O1 | 0.129 |
| CC(=O)N[C@H]1CCC[C@H](Cl)O1 | 0.000 |

### C3H10Si2 (±0.011 eV)

| isomer | enthalpy above the lowest of these (eV) |
| --- | --- |
| C=CC[SiH2][SiH3] | 0.059 |
| [SiH3]/C=C/C[SiH3] | 0.000 |
| [SiH3][C@H]1C[C@@H]1[SiH3] | 0.290 |

### C16H18N2O2S (±0.013 eV)

| isomer | enthalpy above the lowest of these (eV) |
| --- | --- |
| N#Cc1ncccc1/C(O)=C(\O)[C@H]1CC[C@H]2CSC[C@H]2C1 | 0.152 |
| N#Cc1ncccc1/C(O)=C(\O)[C@H]1CC[C@@H]2CSC[C@H]2C1 | 0.095 |
| N#Cc1ncccc1/C(O)=C(/O)[C@H]1CC[C@H]2CSC[C@@H]2C1 | 0.050 |
| N#Cc1ncccc1/C(O)=C(/O)[C@H]1CC[C@@H]2CSC[C@@H]2C1 | 0.000 |

### C4H4ClN3O2S (±0.02 eV)

| isomer | enthalpy above the lowest of these (eV) |
| --- | --- |
| NS(=O)(=O)c1ccnnc1Cl | 1.052 |
| COC(=O)Sc1n[nH]c(Cl)n1 | 0.000 |
| NNc1sc([N+](=O)[O-])cc1Cl | 3.549 |
| CS(=O)(=O)c1cc(Cl)nnn1 | 2.138 |

### C15H24N4OS (±0.013 eV)

| isomer | enthalpy above the lowest of these (eV) |
| --- | --- |
| CS[C@H]1C[C@@H](CCc2c3c(cn2C(N)=O)CCNC3)[C@@H]1N | 0.022 |
| CS[C@H]1C[C@H](CCc2c3c(cn2C(N)=O)CCNC3)[C@@H]1N | 0.051 |
| CS[C@H]1C[C@H](CCc2c3c(cn2C(N)=O)CCNC3)[C@H]1N | 0.000 |
| CS[C@H]1C[C@@H](CCc2c3c(cn2C(N)=O)CCNC3)[C@H]1N | 0.050 |

### C17H25BrN2O3S (±0.015 eV)

| isomer | enthalpy above the lowest of these (eV) |
| --- | --- |
| CC(C)(C)[C@H]1C[C@H](CO)[C@@]2(Br)SC[C@@H](CCC(=O)c3cnon3)[C@H]12 | 0.390 |
| CC(C)(C)[C@H]1C[C@@H](CO)[C@]2(Br)SC[C@@H](CCC(=O)c3cnon3)[C@H]12 | 0.000 |
| CC(C)(C)[C@H]1C[C@H](CO)[C@@]2(Br)SC[C@H](CCC(=O)c3cnon3)[C@@H]12 | 0.255 |
| CC(C)(C)[C@H]1C[C@H](CO)[C@@]2(Br)SC[C@@H](CCC(=O)c3cnon3)[C@@H]12 | 0.321 |

### C10H12N2 (±0.02 eV)

| isomer | enthalpy above the lowest of these (eV) |
| --- | --- |
| C#Cc1cccc(NCCN)c1 | 0.070 |
| C#CNc1cc(CC)ccc1N | 0.000 |